## Isomers (calculated, isolated molecules, 298.15 K)

### C6H9F3O (±0.2 kcal/mol)

isomer	ΔH relative to the lowest isomer listed (kcal/mol)
CO[C@@]1(C(F)F)CC[C@H]1F	1.6
CO[C@@]1(C(F)F)CC[C@@H]1F	0.0

### C11H19NO (±0.2 kcal/mol)

isomer	ΔH relative to the lowest isomer listed (kcal/mol)
C[C@@]1(C(N)=O)CC[C@@H]2CCCC[C@H]21	0.4
C[C@@]1(C(N)=O)CC[C@@H]2CCCC[C@@H]21	1.7
C[C@@]1(C(N)=O)CC[C@H]2CCCC[C@H]21	1.4
C[C@@]1(C(N)=O)CC[C@H]2CCCC[C@@H]21	0.0

### C6H6FNO (±0.4 kcal/mol)

isomer	ΔH relative to the lowest isomer listed (kcal/mol)
N#CCC(=C=O)CCF	6.9
N#C/C=C/C(=O)CCF	0.0
C#CC[C@@](O)(C#N)CF	29.2

### C8H8OS (±0.2 kcal/mol)

isomer	ΔH relative to the lowest isomer listed (kcal/mol)
C=C(O)/C=C/c1cccs1	0.0
C=C(O)/C=C\c1cccs1	4.6

### C14H17F3 (±0.7 kcal/mol)

isomer	ΔH relative to the lowest isomer listed (kcal/mol)
FC(F)(F)[C@@H]1CCCC[C@H]1Cc1ccccc1	0.0
CC(C)(C)[C@@H]1C[C@H]1c1ccc(C(F)(F)F)cc1	22.2
Cc1ccc([C@@H]([C@@H]2C[C@H]2C)C(F)(F)F)c(C)c1	21.0
CC(C)(C)c1cccc(/C=C/CC(F)(F)F)c1	12.9
CC(C)[C@@H]1CC[C@H]1c1ccc(C(F)(F)F)cc1	21.0

### C14H14N4O4S2 (±1 kcal/mol)

isomer	ΔH relative to the lowest isomer listed (kcal/mol)
CC(C)c1c(CC(=O)c2c[nH]cn2)nsc1S(=O)(=O)c1ccon1	12.7
CC(C)c1nc(Sc2cncc(S(=O)(=O)Nc3ccco3)n2)co1	0.0
N#Cc1ccc(S(=O)(=O)Nc2ccc(S)n2/C=N/O)cc1CCO	14.0
COC(=O)C#C[C@@]1(N(C(N)=O)C(=O)c2cnnc(C)c2)CSCS1	11.0

### C8H9F3O2S (±0.2 kcal/mol)

isomer	ΔH relative to the lowest isomer listed (kcal/mol)
C[S@@](=O)[C@H]1C=C[C@@H](OC(F)(F)F)C=C1	0.0
C[S@@](=O)[C@H]1C=C[C@H](OC(F)(F)F)C=C1	0.3

### C9H9NO2S (±0.2 kcal/mol)

isomer	ΔH relative to the lowest isomer listed (kcal/mol)
CC(=O)[C@@H]1C(=O)N[C@@H]1c1cccs1	2.9
CC(=O)[C@@H]1C(=O)N[C@H]1c1cccs1	0.0